**Geometry, calculated (gas phase, Å, at the energy minimum)**

C=CO[C@@H](C(=O)OC)c1ccc(C(=O)O)nc1OC, C12H13NO6:

32
C=CO[C@@H](C(=O)OC)c1ccc(C(=O)O)nc1OC
C 0.6065 2.2916 -2.3623
O 0.1824 2.3677 -1.0698
C -2.3550 -0.9994 -1.1746
H 1.5056 1.3868 -3.9937
C -1.9020 -2.1427 -0.5561
H 2.4429 -2.1395 2.0283
H 1.5504 2.5790 3.4649
H 1.6208 -3.1549 0.8139
H 1.5733 1.0000 -0.4086
C 1.5023 -2.3450 1.5303
O 1.1550 -1.1311 0.8655
H 1.4479 0.3394 -2.4708
N -0.7426 -2.2138 0.1271
H -1.8686 1.0726 -1.5530
O 1.4114 2.7368 1.4000
C -2.6978 -3.4140 -0.6144
H -3.2956 -1.0172 -1.7020
H 0.3671 3.2087 -2.8797
H 2.2009 4.0578 2.7008
O -0.3500 1.4869 2.0222
C 0.5342 1.2870 -0.2279
C -1.5619 0.1478 -1.0864
O -3.7393 -3.5127 -1.2023
C 0.4555 1.8299 1.1994
H 0.7380 -2.6121 2.2563
C 1.3926 3.3366 2.7022
H 0.4378 3.8254 2.8748
C -0.3708 0.1000 -0.3971
C 1.2230 1.2742 -2.9598
C -0.0115 -1.1228 0.1991
O -2.1398 -4.4335 0.0483
H -1.3128 -4.0896 0.4257

Rotational constants (GHz): 0.610, 0.236, 0.203

C=CO[C@@H]([C@@H]1CCCO[C@@H]1S)S(C)(=O)=O, C9H16O4S2:

31
C=CO[C@@H]([C@@H]1CCCO[C@@H]1S)S(C)(=O)=O
H -3.1469 -0.8263 -0.0471
C -2.8623 -0.2313 0.8231
O -1.4614 -1.9899 1.7329
H -1.3949 1.2721 1.3246
C -0.4283 -0.3528 0.3023
O 2.7406 -1.1553 0.8509
H 3.6418 1.2472 -0.3312
O 1.8339 -1.5529 -1.4256
C -0.1445 1.8320 -3.1962
H -0.6388 -1.0237 -0.5355
H -0.4993 1.4712 -4.1474
H -0.0561 2.8954 -3.0323
H -1.7723 1.1924 -0.3900
H 0.4954 -2.0195 1.3552
C -1.6177 0.5868 0.5013
C -2.5886 -1.1608 1.9884
C 0.1813 0.9568 -2.2519
H -3.7000 0.4239 1.0655
C 3.4312 0.4714 -1.0620
H -2.4151 -0.5873 2.9065
H 4.3149 -0.1386 -1.2361
H 1.1388 1.0201 0.8645
S 0.2369 -0.3593 3.0473
O 0.6705 1.3970 -1.0449
H 1.4848 -0.8370 3.0282
C 0.8293 0.4503 -0.0116
H 3.0571 0.8898 -1.9906
S 2.2357 -0.6397 -0.3921
H 0.1253 -0.1141 -2.3851
C -0.2753 -1.2750 1.5233
H -3.4162 -1.8428 2.1656

Rotational constants (GHz): 0.676, 0.410, 0.304

C=CO[C@@H]([C@@H]1CCCO[C@H]1S)S(C)(=O)=O, C9H16O4S2:

31
C=CO[C@@H]([C@@H]1CCCO[C@H]1S)S(C)(=O)=O
C -0.3701 0.6773 0.4915
C -1.8308 -0.1551 2.3588
C 0.6453 -0.9314 -2.5810
C 2.5313 -1.6752 0.2344
H 0.0735 -1.7267 -3.0355
H 0.0147 1.5061 1.0906
O 2.3136 0.5705 1.5435
C -0.6858 -0.5028 1.4175
H -0.9633 -1.3671 0.8088
O 0.2618 -0.7928 -1.2710
S 2.3447 0.0800 0.1944
O -2.6456 1.4731 0.7738
H 0.8414 1.1898 -1.2240
H -2.1202 -1.0271 2.9467
C -1.6642 1.1545 -0.1869
C -3.0136 0.3443 1.5582
C 1.5670 -0.2392 -3.2425
H 1.7194 -0.4797 -4.2826
H -3.8270 0.6822 2.1954
H 0.2043 -0.7611 1.9896
H -0.9401 3.3798 -0.3055
C 0.6838 0.3423 -0.5536
O 3.3174 0.6054 -0.7210
H -1.5194 0.6271 3.0534
H -2.0339 0.3644 -0.8536
H 1.7273 -2.1157 0.8162
H 2.5444 -2.0571 -0.7818
S -1.4529 2.5901 -1.2581
H 2.1779 0.5284 -2.7954
H 3.4914 -1.8364 0.7199
H -3.3923 -0.4478 0.8997

Rotational constants (GHz): 0.681, 0.377, 0.311

C=CO[C@@H]([C@H]1CCCO[C@H]1S)S(C)(=O)=O, C9H16O4S2:

31
C=CO[C@@H]([C@H]1CCCO[C@H]1S)S(C)(=O)=O
H -0.7687 1.4123 -2.7971
H -0.1244 2.5775 -1.5863
O -3.1085 0.7411 -1.3785
C 0.2332 0.8606 1.8182
C -1.3378 -2.3883 -3.0094
C 0.4061 0.2861 0.4124
H -1.5457 -0.6686 0.3834
H -0.5081 -2.1725 -3.6651
H -2.0511 -3.1440 -3.2921
C 2.5011 -0.0517 2.3431
C 1.6095 1.1723 2.3980
O 2.5840 -0.5770 1.0199
H -0.2775 0.1248 2.4476
S 0.5203 -2.3174 1.3523
H -2.3272 -1.9154 -1.1860
O -0.5965 -0.7929 -1.4572
H 1.2454 -3.2725 0.7641
C -1.5022 -1.7424 -1.8626
H 2.1220 -0.8289 3.0128
H 0.9354 1.0187 -0.2057
C 1.3465 -0.9297 0.4670
H 1.5197 1.5085 3.4316
H 2.0712 1.9811 1.8274
C -0.8989 -0.0859 -0.2803
H -1.6751 2.9033 -2.4058
H 1.5572 -1.2852 -0.5350
S -1.9491 1.3178 -0.7629
O -2.1005 2.2097 0.3505
H -0.3921 1.7481 1.7941
C -1.0137 2.1305 -2.0207
H 3.5254 0.1799 2.6224

Rotational constants (GHz): 0.681, 0.388, 0.289

C=CO[C@@H](/C=N/C1CC1)c1snnc1N(/C=N/O)C(C)=O, C12H15N5O3S:

36
C=CO[C@@H](/C=N/C1CC1)c1snnc1N(/C=N/O)C(C)=O
H -0.3750 -1.7836 -1.8186
C 2.3534 0.9099 -0.5366
H -0.0788 -4.5442 0.4069
O 3.2128 2.5986 0.5558
C 0.2476 0.8647 -1.7280
C -1.2641 -0.4168 0.8365
H -3.5865 3.8002 1.5970
O 2.6539 -1.6873 -1.1575
H -1.7550 -2.8566 1.1862
N 1.4227 0.2160 -1.3031
C 0.1108 -3.3768 2.2878
C -1.6196 3.1446 1.2535
H 3.2264 0.3437 -0.2429
C -0.9146 1.0214 0.5707
S -1.9470 1.9774 -1.8925
C -2.5432 4.0626 1.5109
H 0.8732 -2.8846 -2.4462
H 0.4589 -1.3874 -3.3206
N -1.0454 1.7448 -3.2942
H 1.2091 -3.2434 0.3721
H -0.5642 3.3712 1.1527
C 1.6504 -1.1433 -1.5577
C 0.5794 -1.8462 -2.3411
C -0.7871 1.2461 -0.9101
H 3.0047 3.5306 0.6464
H -2.3219 -0.6834 0.7477
H -0.4084 -4.1178 2.8749
O -1.9478 1.8206 1.1172
N 0.0754 1.1632 -3.0456
H -2.2437 5.0886 1.6458
H 0.8760 -2.8176 2.8024
H 0.0455 1.2418 1.0423
N 2.1379 2.1250 -0.2201
N -0.3419 -1.2456 1.0989
C 0.3085 -3.6283 0.8261
C -0.7025 -2.6077 1.2832

Rotational constants (GHz): 0.335, 0.239, 0.210